Enthalpies of isomers (calculated, gas phase, 298.15 K, ±0.5 kcal/mol):

**C9H13BrO2**

isomer: enthalpy above the lowest of these (kcal/mol)
OCC[C@H](Br)CCc1ccco1: 0.0
C=C[C@H](CC(C)=O)OC/C=C\Br: 24.6

**C6H5NO3**

O=C(O)c1ccncc1O: 5.8
O=C(O)c1cccc(O)n1: 0.0
O=C(O)c1cncc(O)c1: 10.5
O=C(O)c1cnccc1O: 1.7